# Conformers, computed (isolated molecules, atoms numbered as in the SMILES, hydrogens last, from a machine-learned potential, ±0.1 kcal/mol)

## C/C(=C/P(C)C)C(N)=O

conformer,shape,energy above the lowest (kcal/mol)
1,C2-C3-P4-C5 141°; C1-C2-C7-N8 164°; C2-C7-N8-H20 174°,0.00
2,C2-C3-P4-C5 173°; C1-C2-C7-N8 -145°; C2-C7-N8-H20 -176°,0.01
3,C2-C3-P4-C5 109°; C1-C2-C7-N8 -159°; C2-C7-N8-H20 -14°,0.06

## C/C(=C\P(C)C)CCO

conformer,shape,energy above the lowest (kcal/mol)
1,C2-C3-P4-C5 -132°; C1-C2-C7-C8 -81°; C2-C7-C8-O9 -64°; C7-C8-O9-H24 48°,0.00
2,C2-C3-P4-C5 -131°; C1-C2-C7-C8 166°; C2-C7-C8-O9 -65°; C7-C8-O9-H24 53°,1.07
3,C2-C3-P4-C5 -135°; C1-C2-C7-C8 -68°; C2-C7-C8-O9 177°; C7-C8-O9-H24 63°,1.83
4,C2-C3-P4-C5 -86°; C1-C2-C7-C8 71°; C2-C7-C8-O9 179°; C7-C8-O9-H24 64°,2.46

## C/C(=C/P(C)C)CN

conformer,shape,energy above the lowest (kcal/mol)
1,C2-C3-P4-C5 -127°; C1-C2-C7-N8 69°; C2-C7-N8-H21 -172°,0.00
2,C2-C3-P4-C5 -127°; C1-C2-C7-N8 -73°; C2-C7-N8-H21 59°,0.59
3,C2-C3-P4-C5 -178°; C1-C2-C7-N8 65°; C2-C7-N8-H21 -177°,1.07
4,C2-C3-P4-C5 -81°; C1-C2-C7-N8 -70°; C2-C7-N8-H21 67°,1.34
5,C2-C3-P4-C5 -129°; C1-C2-C7-N8 -55°; C2-C7-N8-H21 74°,1.38

## C/C(=C/P(C)C)Cc1ccccc1

conformer,shape,energy above the lowest (kcal/mol)
1,C2-C3-P4-C5 125°; C1-C2-C7-C8 69°; C2-C7-C8-C9 -106°,0.00
2,C2-C3-P4-C5 -135°; C1-C2-C7-C8 67°; C2-C7-C8-C9 67°,0.02
3,C2-C3-P4-C5 123°; C1-C2-C7-C8 73°; C2-C7-C8-C9 81°,0.02
4,C2-C3-P4-C5 134°; C1-C2-C7-C8 -67°; C2-C7-C8-C9 126°,0.10